# Bond lengths and angles (computed, gas phase, atoms numbered as in the SMILES, hydrogens last)

## CSc1cc(CCO)cc(OC2CCCCC2)c1

bond: length (Å)
C1-S2: 1.795
S2-C3: 1.760
C3:C4: 1.393
C4:C5: 1.394
C5-C6: 1.504
C6-C7: 1.526
C7-O8: 1.415
C5:C9: 1.391
C9:C10: 1.396
C10-O11: 1.357
O11-C12: 1.432
C12-C13: 1.520
C13-C14: 1.525
C14-C15: 1.525
C15-C16: 1.525
C16-C17: 1.526
C10:C18: 1.394
C18:C3: 1.397
C17-C12: 1.525

angle: value (degrees)
C1-S2-C3: 103.1
S2-C3-C4: 116.2
S2-C3-C18: 123.3
C4-C3-C18: 120.5
C3-C4-C5: 120.2
C4-C5-C6: 120.2
C4-C5-C9: 119.4
C6-C5-C9: 120.2
C5-C6-C7: 111.3
C6-C7-O8: 112.4
C5-C9-C10: 120.4
C9-C10-O11: 115.1
C9-C10-C18: 120.4
O11-C10-C18: 124.5

## CO[C@@H]1COC(=O)C1

bond: length (Å)
C1-O2: 1.412
O2-C3: 1.411
C3-C4: 1.522
C4-O5: 1.433
O5-C6: 1.356
C6=O7: 1.194
C6-C8: 1.515
C8-C3: 1.522

angle: value (degrees)
C1-O2-C3: 112.8
O2-C3-C4: 107.4
O2-C3-C8: 112.2
C4-C3-C8: 101.6
C3-C4-O5: 106.3
C4-O5-C6: 110.5
O5-C6-O7: 122.6
O5-C6-C8: 109.2
O7-C6-C8: 128.2
C6-C8-C3: 103.5

## ONCC[C@@H]1CCC[C@H](F)CC1

bond: length (Å)
O1-N2: 1.441
N2-C3: 1.459
C3-C4: 1.521
C4-C5: 1.530
C5-C6: 1.529
C6-C7: 1.528
C7-C8: 1.529
C8-C9: 1.516
C9-F10: 1.403
C9-C11: 1.516
C11-C12: 1.528
C12-C5: 1.530

angle: value (degrees)
O1-N2-C3: 107.1
N2-C3-C4: 111.9
C3-C4-C5: 115.5
C4-C5-C6: 108.4
C4-C5-C12: 111.7
C6-C5-C12: 113.9
C5-C6-C7: 117.1
C6-C7-C8: 113.3
C7-C8-C9: 114.5
C8-C9-F10: 106.9
C8-C9-C11: 116.2
F10-C9-C11: 108.3
C9-C11-C12: 116.0
C11-C12-C5: 113.5

## CS[C@@H]1CCCC[C@@H]1CO

bond: length (Å)
C1-S2: 1.800
S2-C3: 1.829
C3-C4: 1.530
C4-C5: 1.525
C5-C6: 1.525
C6-C7: 1.526
C7-C8: 1.526
C8-C9: 1.527
C9-O10: 1.414
C8-C3: 1.534

angle: value (degrees)
C1-S2-C3: 99.1
S2-C3-C4: 111.5
S2-C3-C8: 111.6
C4-C3-C8: 110.1
C3-C4-C5: 111.9
C4-C5-C6: 111.3
C5-C6-C7: 111.2
C6-C7-C8: 110.9
C7-C8-C9: 112.9
C7-C8-C3: 111.5
C9-C8-C3: 114.4
C8-C9-O10: 115.0

## CS[C@@H]1CCCC[C@H]1CO

bond: length (Å)
C1-S2: 1.803
S2-C3: 1.822
C3-C4: 1.527
C4-C5: 1.525
C5-C6: 1.522
C6-C7: 1.523
C7-C8: 1.532
C8-C9: 1.526
C9-O10: 1.415
C8-C3: 1.534

angle: value (degrees)
C1-S2-C3: 102.0
S2-C3-C4: 111.4
S2-C3-C8: 115.3
C4-C3-C8: 111.7
C3-C4-C5: 111.2
C4-C5-C6: 110.7
C5-C6-C7: 110.9
C6-C7-C8: 112.7
C7-C8-C9: 109.3
C7-C8-C3: 109.0
C9-C8-C3: 113.6
C8-C9-O10: 114.5

## CC(=O)n1nnnc1/C=N/O

bond: length (Å)
C1-C2: 1.494
C2=O3: 1.200
C2-N4: 1.430
N4:N5: 1.359
N5:N6: 1.279
N6:N7: 1.363
N7:C8: 1.312
C8-C9: 1.457
C9=N10: 1.279
N10-O11: 1.382
C8:N4: 1.365

angle: value (degrees)
C1-C2-O3: 125.8
C1-C2-N4: 114.7
O3-C2-N4: 119.5
C2-N4-N5: 120.6
C2-N4-C8: 131.8
N5-N4-C8: 107.6
N4-N5-N6: 106.7
N5-N6-N7: 111.5
N6-N7-C8: 106.2
N7-C8-C9: 127.0
N7-C8-N4: 108.1
C9-C8-N4: 124.9
C8-C9-N10: 117.6
C9-N10-O11: 110.0